**Bond strengths of NCNc1cccc(C2CC2)c1, computed (isolated molecules, 298.15 K, ±0.02 eV)**

| bond | radicals formed | bond dissociation enthalpy (eV) |
| --- | --- | --- |
| C-N | [CH2]N + [NH]c1cccc(C2CC2)c1 | 2.992 |
| C-N | amino radical ([NH2]) + [CH2]Nc1cccc(C2CC2)c1 | 3.467 |
| N-H | NC[N]c1cccc(C2CC2)c1 + hydrogen atom ([H]) | 3.843 |
| C-H | N[CH]Nc1cccc(C2CC2)c1 + hydrogen atom ([H]) | 4.001 |
| C-H | NCNc1cccc([C]2CC2)c1 + hydrogen atom ([H]) | 4.229 |
| C-N | [NH]CN + [c]1cccc(C2CC2)c1 | 4.342 |
| N-H | [NH]CNc1cccc(C2CC2)c1 + hydrogen atom ([H]) | 4.404 |
| C-H | NCNc1cccc(C2[CH]C2)c1 + hydrogen atom ([H]) | 4.689 |
| C-H | NCNc1[c]c(C2CC2)ccc1 + hydrogen atom ([H]) | 4.840 |
| C-C | NCNc1c[c]ccc1 + [CH]1CC1 | 4.868 |
| C-H | NCNc1c[c]cc(C2CC2)c1 + hydrogen atom ([H]) | 4.870 |
| C-H | NCNc1[c]ccc(C2CC2)c1 + hydrogen atom ([H]) | 4.876 |
| C-H | NCNc1cc[c]c(C2CC2)c1 + hydrogen atom ([H]) | 4.936 |